Proton affinities, calculated (isolated molecules, 298.15 K, from a machine-learned potential, ±0.018 eV)

**ClCC1CN1**

| ion formed | atom | proton affinity (eV) |
| --- | --- | --- |
| ClCC1C[NH2+]1 | N | 9.425 |

**N#CCN=[N+]=[N-]**

| ion formed | atom | proton affinity (eV) |
| --- | --- | --- |
| [N-]=[N+]=NCC#[NH+] | N | 7.802 |

**O=Cc1cscc1C=O**

| ion formed | atom | proton affinity (eV) |
| --- | --- | --- |
| O=Cc1cscc1C=[OH+] | O | 9.213 |